Computed bond dissociation enthalpies (isolated molecules, 298.15 K, machine-learned potential, ±0.5 kcal/mol)

CN(C)c1coc(C=O)n1:

bond	radicals formed	bond dissociation enthalpy (kcal/mol)
C-H	CN(C)c1[c]oc(C=O)n1 + hydrogen atom, [H]	114.8
C-N	C[N]C + O=Cc1n[c]co1	104.3
C-C	CN(C)c1co[c]n1 + formyl radical, [CH]=O	102.5
C-H	CN(C)c1coc([C]=O)n1 + hydrogen atom, [H]	93.0
C-H	[CH2]N(C)c1coc(C=O)n1 + hydrogen atom, [H]	92.7
C-N	methyl radical, [CH3] + C[N]c1coc(C=O)n1	71.1

CN(C)c1coc(CO)n1:

bond	radicals formed	bond dissociation enthalpy (kcal/mol)
C-H	CN(C)c1[c]oc(CO)n1 + hydrogen atom, [H]	113.2
C-C	CN(C)c1co[c]n1 + [CH2]O	108.1
O-H	CN(C)c1coc(C[O])n1 + hydrogen atom, [H]	107.7
C-N	C[N]C + OCc1n[c]co1	104.0
C-H	[CH2]N(C)c1coc(CO)n1 + hydrogen atom, [H]	92.6
C-H	CN(C)c1coc([CH]O)n1 + hydrogen atom, [H]	81.1
C-O	[CH2]c1nc(N(C)C)co1 + hydroxyl radical, [OH]	79.6
C-N	methyl radical, [CH3] + C[N]c1coc(CO)n1	69.0

CN(C)c1coc(N)n1:

bond	radicals formed	bond dissociation enthalpy (kcal/mol)
C-N	CN(C)c1co[c]n1 + amino radical, [NH2]	114.9
C-H	CN(C)c1[c]oc(N)n1 + hydrogen atom, [H]	108.8
C-N	C[N]C + Nc1n[c]co1	103.6
C-H	[CH2]N(C)c1coc(N)n1 + hydrogen atom, [H]	92.3
N-H	CN(C)c1coc([NH])n1 + hydrogen atom, [H]	83.5
C-N	methyl radical, [CH3] + C[N]c1coc(N)n1	66.8

CN(C)c1coc(O)n1:

bond	radicals formed	bond dissociation enthalpy (kcal/mol)
C-O	CN(C)c1co[c]n1 + hydroxyl radical, [OH]	121.6
C-H	CN(C)c1[c]oc(O)n1 + hydrogen atom, [H]	110.9
C-N	C[N]C + Oc1n[c]co1	104.0
C-H	[CH2]N(C)c1coc(O)n1 + hydrogen atom, [H]	92.7
O-H	CN(C)c1coc([O])n1 + hydrogen atom, [H]	68.7
C-N	methyl radical, [CH3] + C[N]c1coc(O)n1	67.5